**Enthalpies of homolysis (computed, gas phase, 298.15 K, machine-learned potential, ±0.5 kcal/mol)**

OCC1CCC(C(F)(F)F)C1:

bond: radicals formed | enthalpy of homolysis (kcal/mol)
C-C: [CH2]O + FC(F)(F)C1C[CH]CC1 | 83.8
C-O: [OH] + [CH2]C1CCC(C(F)(F)F)C1 | 94.0
C-H: O[CH]C1CCC(C(F)(F)F)C1 + [H] | 95.0
C-H: OC[C]1CCC(C(F)(F)F)C1 + [H] | 96.3
C-H: OCC1[CH]CC(C(F)(F)F)C1 + [H] | 97.4
C-H: OCC1C[CH]C(C(F)(F)F)C1 + [H] | 97.6
C-H: OCC1[CH]C(C(F)(F)F)CC1 + [H] | 97.6
C-H: OCC1CC[C](C(F)(F)F)C1 + [H] | 97.7
C-C: OCC1C[CH]CC1 + F[C](F)F | 99.0
O-H: [O]CC1CCC(C(F)(F)F)C1 + [H] | 105.1
C-F: OCC1CCC([C](F)F)C1 + [F] | 128.0

OCC1CCC(C2CCC2)C1:

C-C: [CH2]O + [CH]1CCC(C2CCC2)C1 | 82.9
C-C: OCC1C[CH]CC1 + [CH]1CCC1 | 87.1
C-O: [OH] + [CH2]C1CCC(C2CCC2)C1 | 94.0
C-H: OCC1CC[C](C2CCC2)C1 + [H] | 94.3
C-H: O[CH]C1CCC(C2CCC2)C1 + [H] | 95.4
C-H: OC[C]1CCC(C2CCC2)C1 + [H] | 95.4
C-H: OCC1C[CH]C(C2CCC2)C1 + [H] | 96.6
C-H: OCC1[CH]C(C2CCC2)CC1 + [H] | 96.7
C-H: OCC1[CH]CC(C2CCC2)C1 + [H] | 96.7
C-H: OCC1CCC([C]2CCC2)C1 + [H] | 98.6
C-H: OCC1CCC(C2C[CH]C2)C1 + [H] | 99.9
C-H: OCC1CCC(C2[CH]CC2)C1 + [H] | 100.4
O-H: [O]CC1CCC(C2CCC2)C1 + [H] | 104.8

OCC1CCC(S)C1:

C-S: OCC1C[CH]CC1 + [SH] | 72.2
C-C: [CH2]O + SC1C[CH]CC1 | 83.6
S-H: OCC1CCC([S])C1 + [H] | 87.3
C-H: OCC1CC[C](S)C1 + [H] | 91.5
C-O: [OH] + [CH2]C1CCC(S)C1 | 94.6
C-H: OCC1[CH]C(S)CC1 + [H] | 94.7
C-H: O[CH]C1CCC(S)C1 + [H] | 95.3
C-H: OC[C]1CCC(S)C1 + [H] | 95.5
C-H: OCC1C[CH]C(S)C1 + [H] | 96.4
C-H: OCC1[CH]CC(S)C1 + [H] | 96.6
O-H: [O]CC1CCC(S)C1 + [H] | 104.7

OCCC1CCC(S)C1:

C-S: OCCC1C[CH]CC1 + [SH] | 71.7
C-C: [CH2]CO + SC1C[CH]CC1 | 86.1
C-C: [CH2]O + [CH2]C1CCC(S)C1 | 86.4
S-H: OCCC1CCC([S])C1 + [H] | 87.3
C-H: OCCC1CC[C](S)C1 + [H] | 90.7
C-H: OCC[C]1CCC(S)C1 + [H] | 92.6
C-O: [OH] + [CH2]CC1CCC(S)C1 | 94.2
C-H: O[CH]CC1CCC(S)C1 + [H] | 94.9
C-H: OCCC1C[CH]C(S)C1 + [H] | 96.0
C-H: OCCC1[CH]CC(S)C1 + [H] | 96.7
C-H: OCCC1[CH]C(S)CC1 + [H] | 97.0
C-H: OC[CH]C1CCC(S)C1 + [H] | 99.2
O-H: [O]CCC1CCC(S)C1 + [H] | 104.9

OCCC1CCC(c2ccc(C(F)(F)F)cc2)C1:

C-H: OCCC1CC[C](c2ccc(C(F)(F)F)cc2)C1 + [H] | 82.5
C-C: [CH2]CO + FC(F)(F)c1ccc(C2C[CH]CC2)cc1 | 86.0
C-C: [CH2]O + [CH2]C1CCC(c2ccc(C(F)(F)F)cc2)C1 | 86.3
C-O: [OH] + [CH2]CC1CCC(c2ccc(C(F)(F)F)cc2)C1 | 94.1
C-H: O[CH]CC1CCC(c2ccc(C(F)(F)F)cc2)C1 + [H] | 94.8
C-H: OCC[C]1CCC(c2ccc(C(F)(F)F)cc2)C1 + [H] | 95.2
C-H: OCCC1C[CH]C(c2ccc(C(F)(F)F)cc2)C1 + [H] | 96.0
C-H: OCCC1[CH]C(c2ccc(C(F)(F)F)cc2)CC1 + [H] | 96.3
C-H: OCCC1[CH]CC(c2ccc(C(F)(F)F)cc2)C1 + [H] | 96.7
C-H: OC[CH]C1CCC(c2ccc(C(F)(F)F)cc2)C1 + [H] | 99.4
C-C: OCCC1C[CH]CC1 + FC(F)(F)c1cc[c]cc1 | 100.1
O-H: [O]CCC1CCC(c2ccc(C(F)(F)F)cc2)C1 + [H] | 104.9
C-C: OCCC1CCC(c2cc[c]cc2)C1 + F[C](F)F | 111.4
C-H: OCCC1CCC(c2[c]cc(C(F)(F)F)cc2)C1 + [H] | 113.2
C-H: OCCC1CCC(c2c[c]c(C(F)(F)F)cc2)C1 + [H] | 113.6
C-F: OCCC1CCC(c2ccc([C](F)F)cc2)C1 + [F] | 119.5

OCCC1CCCC1:

C-C: [CH2]CO + [CH]1CCCC1 | 85.8
C-C: [CH2]O + [CH2]C1CCCC1 | 86.1
C-O: [OH] + [CH2]CC1CCCC1 | 93.9
C-H: OCC[C]1CCCC1 + [H] | 94.1
C-H: O[CH]CC1CCCC1 + [H] | 94.9
C-H: OCCC1C[CH]CC1 + [H] | 96.1
C-H: OCCC1[CH]CCC1 + [H] | 96.8
C-H: OC[CH]C1CCCC1 + [H] | 99.0
O-H: [O]CCC1CCCC1 + [H] | 104.7

[SiH3]C1CCCC1:

C-Si: [SiH3] + [CH]1CCCC1 | 80.8
C-H: [SiH3][C]1CCCC1 + [H] | 91.8
Si-H: [SiH2]C1CCCC1 + [H] | 92.4
C-H: [SiH3]C1[CH]CCC1 + [H] | 94.8
C-H: [SiH3]C1C[CH]CC1 + [H] | 96.3

c1cc(C2CCCC2)ccn1:

C-H: c1cc([C]2CCCC2)ccn1 + [H] | 83.0
C-H: [CH]1CCCC1c1ccncc1 + [H] | 96.1
C-H: [CH]1CCC(c2ccncc2)C1 + [H] | 96.2
C-C: [c]1ccncc1 + [CH]1CCCC1 | 99.2
C-H: [c]1cc(C2CCCC2)ccn1 + [H] | 107.1
C-H: [c]1cnccc1C1CCCC1 + [H] | 112.5